Calculated positions (Å) and forces (kcal/mol/Å, ±0.2), distorted molecules. Atoms in the order of the SMILES, hydrogens last

C=C[C@H](OC/C=C\C(C)=O)C(N)=O

Energy above the relaxed shape: 9.8 kcal/mol

Positions:
C1 0.506 -1.283 -3.331
C2 1.357 -1.706 -2.465
C3 1.213 -1.559 -0.952
O4 0.033 -0.883 -0.641
C5 -0.441 -1.050 0.662
C6 -1.841 -0.538 0.706
C7 -2.187 0.705 1.064
C8 -1.241 1.792 1.438
C9 -1.802 2.907 2.269
O10 -0.059 1.810 1.118
C11 2.462 -0.881 -0.424
N12 2.314 0.421 0.003
O13 3.516 -1.431 -0.413
H14 -0.449 -0.833 -3.040
H15 0.664 -1.395 -4.380
H16 2.314 -2.133 -2.727
H17 1.224 -2.556 -0.475
H18 0.211 -0.558 1.387
H19 -0.480 -2.145 0.884
H20 -2.627 -1.142 0.430
H21 -3.239 0.989 1.108
H22 -1.087 3.693 2.518
H23 -2.267 2.530 3.201
H24 -2.621 3.427 1.674
H25 1.433 0.872 0.063
H26 3.055 0.922 0.327

Forces:
C1 -58.3 22.4 -31.0
C2 44.6 -14.6 61.4
C3 -1.7 -12.9 -6.3
O4 -5.5 10.7 -19.2
C5 -2.0 -29.9 10.9
C6 28.8 44.8 15.3
C7 0.6 10.9 1.0
C8 19.0 3.7 6.7
C9 -36.1 22.3 -4.4
O10 -12.9 -4.7 -1.9
C11 -23.7 60.1 13.3
N12 -49.7 -50.9 -29.1
O13 42.4 -32.4 -3.1
H14 10.6 -3.4 0.4
H15 4.8 -1.2 -10.9
H16 0.3 -2.6 -4.5
H17 -1.7 3.3 -5.6
H18 -3.2 -0.6 0.2
H19 3.6 13.8 1.0
H20 -31.9 -37.6 -13.4
H21 4.7 -3.9 -1.4
H22 4.9 -9.9 -2.8
H23 4.0 2.4 -12.3
H24 17.7 -17.0 16.6
H25 -17.3 1.7 -1.9
H26 58.0 25.5 21.1

N#CC[C@H](Br)CC(N)=O

Energy above the relaxed shape: 6.9 kcal/mol

Positions:
N1 0.402 1.455 -2.630
C2 0.928 0.769 -1.857
C3 1.520 -0.094 -0.869
C4 0.547 -1.105 -0.373
Br5 0.201 -2.467 -1.695
C6 -0.775 -0.549 0.127
C7 -0.536 0.398 1.353
N8 -1.545 1.191 1.635
O9 0.455 0.346 1.994
H10 1.861 0.539 -0.029
H11 2.382 -0.576 -1.302
H12 1.041 -1.659 0.486
H13 -1.413 -1.317 0.478
H14 -1.236 0.038 -0.641
H15 -1.465 1.828 2.389
H16 -2.354 1.322 0.988

Forces:
N1 4.4 -5.2 6.8
C2 -11.9 19.1 -22.9
C3 15.2 16.4 8.6
C4 0.1 -33.5 52.4
Br5 -1.2 -3.4 -7.4
C6 30.2 33.7 16.9
C7 -22.4 -40.6 -60.1
N8 -74.0 27.9 -27.8
O9 63.4 -2.2 40.9
H10 -3.8 -8.8 -5.8
H11 6.9 -3.7 -1.5
H12 -13.5 15.3 -24.8
H13 -15.9 -19.4 1.5
H14 -12.4 2.0 -13.5
H15 3.1 9.9 13.2
H16 31.9 -7.4 23.5

COC(=O)C[C@H](C=O)OC(C)=O

Energy above the relaxed shape: 8.8 kcal/mol

Positions:
C1 3.016 -2.084 -0.950
O2 1.763 -2.165 -0.182
C3 0.858 -1.269 -0.522
O4 1.022 -0.480 -1.423
C5 -0.401 -1.445 0.288
C6 -1.319 -0.256 0.155
C7 -1.686 0.081 -1.261
O8 -2.262 -0.822 -1.917
O9 -0.592 0.842 0.749
C10 -1.383 1.978 0.901
C11 -0.552 3.054 1.515
O12 -2.533 2.048 0.674
H13 2.767 -2.299 -2.013
H14 3.420 -1.113 -0.828
H15 3.619 -2.878 -0.570
H16 -0.142 -1.644 1.341
H17 -0.945 -2.333 -0.085
H18 -2.272 -0.355 0.706
H19 -1.408 1.027 -1.686
H20 0.286 3.361 0.853
H21 -0.107 2.749 2.449
H22 -1.189 3.945 1.716

Forces:
C1 -45.8 -22.0 -18.3
O2 28.7 -10.8 2.6
C3 -6.0 1.8 -14.0
O4 -7.1 4.8 5.5
C5 -12.3 -13.4 2.1
C6 3.0 23.3 20.8
C7 -33.1 -89.8 -38.1
O8 29.8 60.3 31.0
O9 -28.4 19.9 -5.7
C10 71.9 -14.4 29.3
C11 2.3 39.2 -8.4
O12 -47.2 -6.7 -19.4
H13 7.1 8.9 16.4
H14 12.2 17.3 0.3
H15 9.4 -4.9 8.4
H16 -3.6 4.6 -10.5
H17 8.9 7.5 1.7
H18 10.5 -7.6 -4.8
H19 1.2 14.4 -5.2
H20 -13.7 -7.4 7.1
H21 1.5 -8.2 5.0
H22 10.5 -16.6 -5.8